Bond dissociation enthalpies (calculated, isolated molecules, 298.15 K, from a machine-learned potential, ±1.9 kJ/mol)

CNC(=O)NCC(C)=O:

bond: radicals formed | bond dissociation enthalpy (kJ/mol)
C-C: [CH2]NC(=O)NC + acetyl radical, C[C]=O | 329
C-H: CNC(=O)N[CH]C(C)=O + hydrogen atom, [H] | 334
C-N: CNC([NH])=O + [CH2]C(C)=O | 360
C-C: CNC(=O)NC[C]=O + methyl radical, [CH3] | 362
C-N: methyl radical, [CH3] + CC(=O)CNC([NH])=O | 376
C-H: [CH2]NC(=O)NCC(C)=O + hydrogen atom, [H] | 392
C-N: C[NH] + CC(=O)CN[C]=O | 395
C-N: CN[C]=O + CC(=O)C[NH] | 397
C-H: [CH2]C(=O)CNC(=O)NC + hydrogen atom, [H] | 403
N-H: C[N]C(=O)NCC(C)=O + hydrogen atom, [H] | 426
N-H: CNC(=O)[N]CC(C)=O + hydrogen atom, [H] | 433

CNC(=O)NCCN:

C-C: [CH2]NC(=O)NC + [CH2]N | 326
C-N: [CH2]CNC(=O)NC + amino radical, [NH2] | 368
C-N: methyl radical, [CH3] + [NH]C(=O)NCCN | 373
C-N: CNC([NH])=O + [CH2]CN | 386
C-H: CNC(=O)N[CH]CN + hydrogen atom, [H] | 389
C-N: C[NH] + NCCN[C]=O | 391
C-H: [CH2]NC(=O)NCCN + hydrogen atom, [H] | 392
C-H: CNC(=O)NC[CH]N + hydrogen atom, [H] | 392
C-N: CN[C]=O + [NH]CCN | 395
N-H: CNC(=O)NCC[NH] + hydrogen atom, [H] | 416
N-H: C[N]C(=O)NCCN + hydrogen atom, [H] | 424
N-H: CNC(=O)[N]CCN + hydrogen atom, [H] | 428

CNC(=O)NCCO:

C-C: [CH2]NC(=O)NC + [CH2]O | 345
C-N: methyl radical, [CH3] + [NH]C(=O)NCCO | 377
C-H: CNC(=O)NC[CH]O + hydrogen atom, [H] | 385
C-N: CNC([NH])=O + [CH2]CO | 387
C-H: [CH2]NC(=O)NCCO + hydrogen atom, [H] | 392
C-N: CN[C]=O + [NH]CCO | 393
C-N: C[NH] + O=[C]NCCO | 396
C-H: CNC(=O)N[CH]CO + hydrogen atom, [H] | 396
C-O: [CH2]CNC(=O)NC + hydroxyl radical, [OH] | 405
N-H: CNC(=O)[N]CCO + hydrogen atom, [H] | 424
N-H: C[N]C(=O)NCCO + hydrogen atom, [H] | 424
O-H: CNC(=O)NCC[O] + hydrogen atom, [H] | 441

CNC(=O)NCF:

C-N: methyl radical, [CH3] + [NH]C(=O)NCF | 381
C-N: CN[C]=O + [NH]CF | 393
C-H: [CH2]NC(=O)NCF + hydrogen atom, [H] | 396
C-N: C[NH] + O=[C]NCF | 400
C-N: CNC([NH])=O + [CH2]F | 404
C-H: CNC(=O)N[CH]F + hydrogen atom, [H] | 413
N-H: C[N]C(=O)NCF + hydrogen atom, [H] | 431
N-H: CNC(=O)[N]CF + hydrogen atom, [H] | 436
C-F: [CH2]NC(=O)NC + fluorine atom, [F] | 463